Electron affinities of radicals (computed, isolated molecules, 298.15 K, from a machine-learned potential, ±0.02 eV):

radical: anion | electron affinity (eV)
[NH]c1cnccc1C1CC1: [NH-]c1cnccc1C1CC1 | 1.855